Vibrations (computed, gas phase, harmonic)

CN[C@@H]1O[C@@H](F)[C@H]2OCC[C@@H]21, C7H12FNO2:

Vibrational wavenumbers, cm⁻¹: 90, 98, 126, 147, 179, 203, 243, 318, 379, 405, 489, 578, 592, 675, 720, 750, 813, 821, 848, 874, 937, 953, 992, 998, 1062, 1087, 1094, 1139, 1162, 1164, 1167, 1186, 1223, 1231, 1255, 1289, 1296, 1327, 1354, 1371, 1385, 1390, 1405, 1422, 1434, 1463, 1500, 1508, 1519, 1532, 1539, 2957, 3025, 3059, 3067, 3076, 3097, 3106, 3107, 3129, 3131, 3136, 3543
Zero-point energy: 515 kJ/mol
Entropy at 298.15 K (vibrations below 60 cm^-1 counted as 60): 410.5 J/(mol K)
Rotational constants (GHz): 1.636, 0.975, 0.687

CN[C@@H]1O[C@@H](F)[C@H]2OCC[C@H]21, C7H12FNO2:

Vibrational wavenumbers, cm⁻¹: 67, 115, 127, 174, 202, 242, 282, 313, 400, 466, 504, 578, 612, 647, 725, 753, 813, 861, 891, 930, 936, 962, 982, 1018, 1045, 1073, 1086, 1126, 1139, 1166, 1174, 1186, 1221, 1240, 1253, 1284, 1309, 1313, 1340, 1354, 1364, 1376, 1382, 1399, 1426, 1465, 1496, 1501, 1516, 1531, 1539, 3026, 3039, 3041, 3070, 3088, 3099, 3101, 3120, 3129, 3132, 3133, 3533
Zero-point energy: 517 kJ/mol
Entropy at 298.15 K (vibrations below 60 cm^-1 counted as 60): 404.8 J/(mol K)
Rotational constants (GHz): 1.867, 0.923, 0.732

OCCC(CO)CO, C5H12O3:

Vibrational wavenumbers, cm⁻¹: 32, 101, 131, 205, 234, 262, 284, 323, 330, 342, 435, 540, 633, 661, 753, 873, 920, 932, 995, 1030, 1056, 1072, 1104, 1130, 1155, 1194, 1221, 1269, 1275, 1299, 1342, 1381, 1391, 1397, 1405, 1431, 1457, 1471, 1487, 1511, 1516, 1539, 2987, 3002, 3028, 3034, 3042, 3078, 3080, 3093, 3127, 3696, 3842, 3853
Zero-point energy: 466 kJ/mol
Entropy at 298.15 K (vibrations below 60 cm^-1 counted as 60): 394.4 J/(mol K)
Rotational constants (GHz): 2.250, 1.685, 1.213

COCN(C(=O)O)c1ccc(C(F)(F)F)cc1, C10H10F3NO3:

Vibrational wavenumbers, cm⁻¹: 5, 39, 49, 63, 82, 115, 126, 150, 184, 215, 225, 275, 314, 336, 405, 417, 422, 451, 469, 483, 534, 557, 585, 604, 636, 658, 678, 744, 761, 784, 806, 849, 871, 940, 972, 979, 997, 1038, 1087, 1100, 1124, 1134, 1163, 1177, 1185, 1206, 1207, 1228, 1245, 1319, 1328, 1345, 1359, 1379, 1432, 1441, 1479, 1480, 1497, 1500, 1515, 1564, 1632, 1668, 1790, 3024, 3075, 3092, 3146, 3152, 3202, 3211, 3224, 3224, 3802
Zero-point energy: 524 kJ/mol
Entropy at 298.15 K (vibrations below 60 cm^-1 counted as 60): 531.7 J/(mol K)
Rotational constants (GHz): 1.063, 0.218, 0.195

C=CC(=N)CC(=O)O, C5H7NO2:

Vibrational wavenumbers, cm⁻¹: 48, 73, 137, 196, 323, 390, 411, 492, 555, 566, 671, 687, 875, 897, 899, 921, 970, 982, 1009, 1015, 1151, 1247, 1292, 1300, 1329, 1436, 1440, 1461, 1517, 1648, 1695, 1826, 3063, 3102, 3155, 3166, 3256, 3286, 3488
Zero-point energy: 311 kJ/mol
Entropy at 298.15 K (vibrations below 60 cm^-1 counted as 60): 372.2 J/(mol K)
Rotational constants (GHz): 4.118, 1.288, 0.987

CCN1CC[C@@H](c2ccccc2)CC1=O, C13H17NO:

Vibrational wavenumbers, cm⁻¹: 31, 50, 72, 91, 116, 164, 222, 224, 238, 324, 339, 375, 386, 411, 450, 482, 519, 558, 588, 624, 628, 704, 712, 730, 758, 786, 808, 861, 891, 910, 932, 953, 981, 990, 1005, 1007, 1018, 1050, 1059, 1098, 1102, 1110, 1126, 1168, 1173, 1187, 1207, 1211, 1234, 1252, 1267, 1324, 1328, 1330, 1355, 1367, 1378, 1389, 1395, 1401, 1415, 1466, 1479, 1486, 1490, 1499, 1500, 1510, 1535, 1537, 1631, 1653, 1711, 3009, 3035, 3041, 3043, 3054, 3058, 3067, 3096, 3112, 3116, 3127, 3139, 3162, 3180, 3188, 3196, 3207
Zero-point energy: 731 kJ/mol
Entropy at 298.15 K (vibrations below 60 cm^-1 counted as 60): 480.5 J/(mol K)
Rotational constants (GHz): 0.997, 0.451, 0.402